**Reaction enthalpies from bond strengths (calculated, isolated molecules, 298.15 K, bond dissociation enthalpies in kJ/mol, from a machine-learned potential, ±3 kJ/mol)**

BrCCc1cccc(-c2ccccc2)c1 + BrBr (bromine) -> Brc1cccc(-c2ccccc2)c1 + BrCCBr: ΔH -15.3 kJ/mol
  broken: C-C in BrCCc1cccc(-c2ccccc2)c1 422.5, Br-Br in BrBr (bromine) 192.5
  formed: C-Br in Brc1cccc(-c2ccccc2)c1 343.7, C-Br in BrCCBr 286.6

CCc1c[nH]c2cc(C(=O)O)ccc12 + ClCl (chlorine) -> Cl (hydrogen chloride) + CC(Cl)c1c[nH]c2cc(C(=O)O)ccc12: ΔH -126.9 kJ/mol
  broken: H-C in CCc1c[nH]c2cc(C(=O)O)ccc12 370.3, Cl-Cl in ClCl (chlorine) 242.0
  formed: H-Cl in Cl (hydrogen chloride) 431.1, C-Cl in CC(Cl)c1c[nH]c2cc(C(=O)O)ccc12 308.1

COc1ccc(CC=[N+]=[N-])cc1 + ClCl (chlorine) -> COc1ccc(CCl)cc1 + [N-]=[N+]=CCl: ΔH -58.7 kJ/mol
  broken: C-C in COc1ccc(CC=[N+]=[N-])cc1 305.8, Cl-Cl in ClCl (chlorine) 242.0
  formed: C-Cl in COc1ccc(CCl)cc1 299.6, C-Cl in [N-]=[N+]=CCl 306.9